Heats of reaction (calculated, gas phase, 298.15 K, ±1.8 to 4 kJ/mol):

reaction: reaction enthalpy (kJ/mol)
- O=CCNS(=O)(=O)c1cccc(S)c1 + C#N (hydrogen cyanide) = N#CC(O)CNS(=O)(=O)c1cccc(S)c1: -61
- O=CCNS(=O)(=O)c1cccc(S)c1 + O[N+](=O)[O-] (nitric acid) = O=CCNS(=O)(=O)c1cccc(S)c1[N+](=O)[O-] + O (water): -93
- O=CCNS(=O)(=O)c1cccc(S)c1 + ClCl (chlorine) = O=CCNS(=O)(=O)c1ccc(Cl)c(S)c1 + Cl (hydrogen chloride): -121
- O=CCNS(=O)(=O)c1cccc(S)c1 + ClCl (chlorine) = O=CC(Cl)NS(=O)(=O)c1cccc(S)c1 + Cl (hydrogen chloride): -113
- O=CCNS(=O)(=O)c1cccc(S)c1 + O (water) = O=S(=O)(NCC(O)O)c1cccc(S)c1: -41
- O=CCNS(=O)(=O)c1cccc(S)c1 + O[N+](=O)[O-] (nitric acid) = O=CCNS(=O)(=O)c1ccc([N+](=O)[O-])c(S)c1 + O (water): -106
- O=CCNS(=O)(=O)c1cccc(S)c1 + CN (methylamine) = CN=CCNS(=O)(=O)c1cccc(S)c1 + O (water): -31
- O=CCNS(=O)(=O)c1cccc(S)c1 + ClCl (chlorine) = O=CCNS(=O)(=O)c1cccc(S)c1Cl + Cl (hydrogen chloride): -109
- OOc1cccc(CC2CC2)c1 + ClCl (chlorine) = OOc1cc(CC2CC2)ccc1Cl + Cl (hydrogen chloride): -115
- OOc1cccc(CC2CC2)c1 + ClCl (chlorine) = OOc1cc(Cl)cc(CC2CC2)c1 + Cl (hydrogen chloride): -124
- OOc1cccc(CC2CC2)c1 + O[N+](=O)[O-] (nitric acid) = O=[N+]([O-])c1c(CC2CC2)cccc1OO + O (water): -110
- OOc1cccc(CC2CC2)c1 + C (methane) = CC1CC1 (methylcyclopropane) + Cc1cccc(OO)c1: 12
- OOc1cccc(CC2CC2)c1 + O[N+](=O)[O-] (nitric acid) = O=[N+]([O-])c1ccc(CC2CC2)cc1OO + O (water): -114
- OOc1cccc(CC2CC2)c1 + ClCl (chlorine) = OOc1cccc(C(Cl)C2CC2)c1 + Cl (hydrogen chloride): -127
- OOc1cccc(CC2CC2)c1 + CSC (dimethyl sulfide) = Oc1cccc(CC2CC2)c1 + CS(C)=O (dimethyl sulfoxide): -205
- OOc1cccc(CC2CC2)c1 + [H][H] (hydrogen) = CCCCc1cccc(OO)c1: -152
- C#CCC=C=O + [H][H] (hydrogen) = C=CCC=C=O: -175
- C#CCC=C=O + C (methane) = C#CCC (ethylacetylene) + C=C=O (ketene): -4
- C#CCC=C=O + C (methane) = C#CC (propyne) + CC=C=O: 1
- C#CCC=C=O + ClCl (chlorine) = C#CC(Cl)C=C=O + Cl (hydrogen chloride): -112
- CC(=O)NCNC(=O)c1cccc(C2CC2)c1 + C (methane) = CC (ethane) + O=CNCNC(=O)c1cccc(C2CC2)c1: 40
- CC(=O)NCNC(=O)c1cccc(C2CC2)c1 + ClCl (chlorine) = O=C(CCl)NCNC(=O)c1cccc(C2CC2)c1 + Cl (hydrogen chloride): -110
- CC(=O)NCNC(=O)c1cccc(C2CC2)c1 + [H][H] (hydrogen) = CC(=O)NCNC(=O)c1cccc(C(C)C)c1: -152
- CC(=O)NCNC(=O)c1cccc(C2CC2)c1 + O[N+](=O)[O-] (nitric acid) = CC(=O)NCNC(=O)c1cc(C2CC2)cc([N+](=O)[O-])c1 + O (water): -124
- CC(=O)NCNC(=O)c1cccc(C2CC2)c1 + C (methane) = CC(=O)NCNC=O + Cc1cccc(C2CC2)c1: 40
- CC(=O)NCNC(=O)c1cccc(C2CC2)c1 + O (water) = CC(=O)O (acetic acid) + NCNC(=O)c1cccc(C2CC2)c1: 30
- C=C(C)[SiH2]COc1ccccc1 + Br (hydrogen bromide) = CC(CBr)[SiH2]COc1ccccc1: -64
- C=C(C)[SiH2]COc1ccccc1 + [H][H] (hydrogen) = CC(C)[SiH2]COc1ccccc1: -116
- C=C(C)[SiH2]COc1ccccc1 + Br (hydrogen bromide) = CC(C)(Br)[SiH2]COc1ccccc1: -77
- C=C(C)[SiH2]COc1ccccc1 + O (water) = CC(C)(O)[SiH2]COc1ccccc1: -39
- C=C(C)[SiH2]COc1ccccc1 + C (methane) = C=C[SiH2]COc1ccccc1 + CC (ethane): 22
- C=C(C)[SiH2]COc1ccccc1 + ClCl (chlorine) = C=C(C)[SiH2]COc1ccc(Cl)cc1 + Cl (hydrogen chloride): -121
- C=C(C)[SiH2]COc1ccccc1 + ClCl (chlorine) = C=C(C)[SiH2]C(Cl)Oc1ccccc1 + Cl (hydrogen chloride): -130
- C=C(C)[SiH2]COc1ccccc1 + Cl (hydrogen chloride) = CC(C)(Cl)[SiH2]COc1ccccc1: -66
- CC(=O)CSCC(F)(F)F + ClCl (chlorine) = CC(=O)C(Cl)SCC(F)(F)F + Cl (hydrogen chloride): -106
- CC(=O)CSCC(F)(F)F + C (methane) = CC=O (acetaldehyde) + CCSCC(F)(F)F: 40
- CC(=O)CSCC(F)(F)F + NO (hydroxylamine) = CC(CSCC(F)(F)F)=NO + O (water): -50
- CC(=O)CSCC(F)(F)F + ClCl (chlorine) = CC(=O)CSC(Cl)C(F)(F)F + Cl (hydrogen chloride): -95
- CC(=O)CSCC(F)(F)F + C (methane) = CC(F)(F)F + CSCC(C)=O: -3
- CC(=O)CSCC(F)(F)F + C#N (hydrogen cyanide) = CC(O)(C#N)CSCC(F)(F)F: -49
- CC(=O)CSCC(F)(F)F + O (water) = CC(O)(O)CSCC(F)(F)F: -33
- CC(=O)CSCC(F)(F)F + CN (methylamine) = CN=C(C)CSCC(F)(F)F + O (water): -8
- O=C(O)CC(O)CC(F)(F)F = O=C(O)C=CCC(F)(F)F + O (water): 50
- O=C(O)CC(O)CC(F)(F)F + CN (methylamine) = CNC(=O)CC(O)CC(F)(F)F + O (water): -28
- O=C(O)CC(O)CC(F)(F)F + ClCl (chlorine) = O=C(O)C(Cl)C(O)CC(F)(F)F + Cl (hydrogen chloride): -95
- O=C(O)CC(O)CC(F)(F)F + C (methane) = CCC(O)CC(=O)O + FC(F)F (fluoroform): 33
- O=C(O)CC(O)CC(F)(F)F = CC(O)CC(F)(F)F + O=C=O (carbon dioxide): -26
- O=C(O)CC(O)CC(F)(F)F + CO (methanol) = COC(=O)CC(O)CC(F)(F)F + O (water): -22
- O=C(O)CC(O)CC(F)(F)F + C (methane) = CCC(F)(F)F + O=C(O)CCO: 18
- O=C(O)CC(O)CC(F)(F)F + ClCl (chlorine) = O=C(O)CC(O)C(Cl)C(F)(F)F + Cl (hydrogen chloride): -97
- NC(=O)C1CCC(=O)C(CO)C1 + [H][H] (hydrogen) = NC(=O)C1CCC(O)C(CO)C1: -63
- NC(=O)C1CCC(=O)C(CO)C1 + C (methane) = CC1CC(C(N)=O)CCC1=O + CO (methanol): 32
- NC(=O)C1CCC(=O)C(CO)C1 + C (methane) = CC1CCC(=O)C(CO)C1 + NC=O (formamide): 30
- NC(=O)C1CCC(=O)C(CO)C1 + O (water) = N (ammonia) + O=C(O)C1CCC(=O)C(CO)C1: 2
- NC(=O)C1CCC(=O)C(CO)C1 + ClCl (chlorine) = NC(=O)C1(Cl)CCC(=O)C(CO)C1 + Cl (hydrogen chloride): -133
- NC(=O)C1CCC(=O)C(CO)C1 + CO (methanol) = COC1(O)CCC(C(N)=O)CC1CO: -35
- NC(=O)C1CCC(=O)C(CO)C1 = NC(=O)C1CCC(=O)C(C=O)C1 + [H][H] (hydrogen): 83
- NC(=O)C1CCC(=O)C(CO)C1 + C#N (hydrogen cyanide) = N#CC1(O)CCC(C(N)=O)CC1CO: -56